# Electron affinities of radicals, computed (isolated molecules, 298.15 K, from a machine-learned potential, ±0.5 kcal/mol)

radical,anion,electron affinity (kcal/mol)
[C]#CCNC(=O)CC,[C-]#CCNC(=O)CC,77.6
C#CC[N]C(=O)CC,C#CC[N-]C(=O)CC,67.5
C#CCNC(=O)[CH]C,C#CCNC(=O)[CH-]C,34.2
[C]#Cc1nccc(N)n1,[C-]#Cc1nccc(N)n1,77.9
C#Cc1nccc([NH])n1,C#Cc1nccc([NH-])n1,66.2